Calculated tautomeric equilibria (isolated molecules, 298.15 K, ±0.3 to 0.7 kcal/mol):

tautomer A: tautomer B; ΔH (A to B) (kcal/mol); ΔG (A to B) (kcal/mol); B at equilibrium (%)
C=C(O)N=C1CC=C(Cc2ccccc2)S1: CC(=O)Nc1ccc(Cc2ccccc2)s1; -29.2; -29.9; >99
CC(O)=Nc1ccc(Cc2ccccc2)s1: CC(=O)Nc1ccc(Cc2ccccc2)s1; -9.7; -10.3; >99
CC(=O)N=C1CC=C(Cc2ccccc2)S1: CC(=O)Nc1ccc(Cc2ccccc2)s1; -11.2; -11.8; >99
C=C(O)Nc1ccc(Cc2ccccc2)s1: CC(=O)Nc1ccc(Cc2ccccc2)s1; -24.3; -24.8; >99
C=C(O)ON1CCCC1: CC(=O)ON1CCCC1; -22.0; -22.6; >99
C=CC(O)C=N: C=CC(=O)CN; -8.7; -9.4; >99
C=CC(O)=CN: C=CC(=O)CN; -3.7; -4.5; >99
C=C(O)CCC(=O)C=O: CC(=O)CCC(=O)C=O; -12.9; -13.8; >99
CC(O)=CCC(=O)C=O: CC(=O)CCC(=O)C=O; -10.0; -10.9; >99
CC(=O)C=CC(=O)CO: CC(=O)CCC(=O)C=O; -7.0; -7.3; >99
CC(O)=CC=C(O)C=O: CC(=O)CCC(=O)C=O; -3.9; -5.5; >99
C=C(O)OOCC#CC: CC#CCOOC(C)=O; -25.1; -25.1; >99
CC(O)=NCNS(=O)(=O)Cc1ccccc1: CC(=O)NCNS(=O)(=O)Cc1ccccc1; -15.0; -15.5; >99
C=C(O)NCNS(=O)(=O)Cc1ccccc1: CC(=O)NCNS(=O)(=O)Cc1ccccc1; -28.9; -29.2; >99